Geometry, calculated (isolated molecules, Å, at the energy minimum):

25
C9H16
C 0.6094 -1.0222 0.3874
H 1.9063 -1.1430 -1.3500
H -2.4499 2.2399 -1.8992
H 2.7694 -0.9863 0.1826
H 1.4799 -1.0140 2.3764
C -0.9802 1.7678 -0.4292
H 0.1733 0.5482 -1.8750
C 0.5069 0.5060 0.3567
C 0.6419 -1.4707 1.8475
H -2.8053 2.8620 -0.2825
C 1.9050 -1.4434 -0.3014
C -0.8068 1.1556 0.7513
C -2.0091 2.6733 -1.0002
H 2.0291 -2.5265 -0.2615
H 0.7495 -2.5544 1.9150
H -1.5192 -1.3921 0.1574
H 1.0606 1.9602 -1.2705
C -0.5781 -1.6842 -0.3078
H -0.2780 -1.1914 2.3632
H -1.5696 3.6298 -1.2877
H -1.3870 1.1406 1.6649
H -0.4906 -2.7699 -0.2452
H 1.3679 0.9150 0.8950
H -0.6266 -1.4170 -1.3636
C 0.3011 1.2169 -1.0235

Structure: CC1=C[C@@H](C(C)(C)C)C1

14
C4H5N3O2
N 2.2130 -1.5841 1.4358
H 2.1107 -3.0366 0.0076
N 0.7986 -1.5246 -0.3182
C -2.0019 1.4030 -1.3361
H -2.7435 1.4990 -0.5479
C 1.4959 -0.4678 1.5128
H -1.5006 2.3572 -1.4728
O -1.0501 0.3858 -1.0008
H -2.4612 1.0722 -2.2595
H 1.6275 0.2388 2.3104
C -0.3582 0.6322 0.1108
O -0.4945 1.6116 0.8019
C 0.6152 -0.4283 0.4228
N 1.7490 -2.1581 0.3332

Structure: COC(=O)c1cn[nH]n1

19
C7H9FO2
H -1.7218 -2.1991 -2.0381
H -1.3965 0.4692 -0.4984
H -0.6436 -0.3790 -3.3787
C 0.8268 0.4430 1.1771
C -1.3867 -0.0987 -2.6474
O -0.1508 1.1346 1.2914
H 2.6944 1.5825 3.5179
O 1.8721 0.4909 2.0639
C -1.0180 -0.2665 -1.1867
C -2.0279 -1.1811 -1.8490
C 0.2987 -0.8289 -0.8930
C 1.7008 1.3521 3.1489
H 2.0707 -1.0463 0.2144
H -3.0572 -1.0602 -1.5514
H 1.1317 2.2308 2.8626
H 0.6447 -1.5787 -1.5989
H -1.9730 0.7707 -2.8997
C 1.1219 -0.5393 0.1271
F 1.0138 0.7038 4.1378

Structure: O=C(/C=C\C1CC1)OCF

26
C10H13NO2
H -0.0326 2.1187 0.4780
H -2.7477 1.1585 -2.1086
H -1.5091 -0.8107 -1.1653
H 0.9439 0.6878 1.6538
H -3.9362 1.0254 -0.8080
H 4.1128 -2.1647 1.2781
C 3.1724 -1.5694 -0.5626
C 2.5456 -0.7336 1.5967
C 1.5590 0.0659 1.0203
H 2.0426 -0.7827 -2.2220
H -2.7122 -0.9668 0.1027
H -3.7869 -0.2560 -2.0168
O -1.0958 1.4254 2.4271
N -1.4568 0.6521 0.3027
H 2.6730 -0.7096 2.6698
C -0.4799 1.5163 -0.3090
C -2.2135 -0.2514 -0.5500
O 0.4770 0.7911 -1.0487
H -0.9510 2.1604 -1.0477
H -2.4393 -0.0221 1.9638
H 3.7935 -2.1999 -1.1828
C 2.1956 -0.7829 -1.1523
C 3.3531 -1.5499 0.8186
C -3.2310 0.4665 -1.4212
C 1.3934 0.0367 -0.3601
C -1.6700 0.6950 1.6435

Structure: CCN(C=O)COc1ccccc1